## Bond lengths and angles of C[Si](C)(C)[C@H](N[C@@H]1CCOC1)c1ncc(Cl)nc1C(N)=O (computed, gas phase, atoms numbered as in the SMILES, hydrogens last)

bond: length (Å)
C1-Si2: 1.868
Si2-C3: 1.861
Si2-C4: 1.867
Si2-C5: 1.912
C5-N6: 1.462
N6-C7: 1.455
C7-C8: 1.524
C8-C9: 1.520
C9-O10: 1.430
O10-C11: 1.423
C5-C12: 1.503
C12:N13: 1.346
N13:C14: 1.323
C14:C15: 1.393
C15-Cl16: 1.725
C15:N17: 1.312
N17:C18: 1.341
C18-C19: 1.508
C19-N20: 1.347
C19=O21: 1.220
C11-C7: 1.523
C18:C12: 1.407

angle: value (degrees)
C1-Si2-C3: 111.4
C1-Si2-C4: 109.3
C1-Si2-C5: 107.4
C3-Si2-C4: 110.9
C3-Si2-C5: 106.8
C4-Si2-C5: 111.0
Si2-C5-N6: 107.0
Si2-C5-C12: 111.9
N6-C5-C12: 114.0
C5-N6-C7: 113.2
N6-C7-C8: 113.6
N6-C7-C11: 111.5
C8-C7-C11: 101.0
C7-C8-C9: 101.5